**Computed geometry (isolated molecules, Å, at the energy minimum)**

**CCOCOc1ccsc1CCO, C9H14O3S**

Rotational constants (GHz): 0.923, 0.486, 0.372

27
C9H14O3S
H 1.481 -1.327 -0.362
C 0.132 0.293 -1.975
H 0.594 -3.536 -1.098
C 1.424 -1.587 -1.421
H 1.381 -3.334 -2.668
C -1.247 1.349 1.216
O 0.091 0.852 -0.675
H -4.070 -0.686 0.626
H 2.268 -1.113 -1.933
C 0.897 1.619 2.530
C -1.068 0.670 0.039
H -0.770 0.561 -2.523
H 0.047 3.044 1.176
H 1.383 0.932 0.773
H 1.017 0.741 -2.430
O 1.848 1.175 1.580
C -0.310 2.303 1.894
H 2.357 -3.499 -1.201
H -2.162 -0.831 -1.177
O 0.206 -1.088 -1.975
H 0.552 0.784 3.148
H -0.854 2.842 2.672
H 1.415 2.326 3.178
C -2.145 -0.194 -0.309
S -2.762 0.925 1.902
C 1.439 -3.082 -1.611
C -3.142 -0.141 0.624

**CCOCOc1cnc(C(=O)OC)c(Cl)c1, C10H12ClNO4**

Rotational constants (GHz): 0.916, 0.226, 0.206

28
C10H12ClNO4
C -0.655 2.018 0.586
O -1.898 3.762 -0.356
H -0.062 -1.206 1.432
C 1.336 -3.378 -1.065
H 0.193 -5.140 -0.624
Cl -2.223 0.423 2.147
H 3.215 -2.460 0.422
H 0.237 -4.703 -2.337
H -0.764 -3.777 -1.213
H -2.279 5.663 0.384
C 1.307 1.320 -0.373
C 2.233 -2.040 0.645
C 1.207 0.053 0.211
H 1.329 -2.536 -1.759
O 1.213 -2.895 0.273
H -2.931 5.253 -1.227
C -2.760 4.897 -0.218
C -0.831 0.780 1.196
H -3.695 4.606 0.253
C -1.605 3.156 0.796
O -2.037 3.488 1.869
C 0.179 -4.308 -1.325
H 2.294 -3.897 -1.167
O 2.219 -0.810 -0.062
H 2.158 1.549 -1.000
H 2.119 -1.855 1.712
N 0.400 2.266 -0.200
C 0.104 -0.232 1.000

**CCOCOc1n[nH]c(/C=C\c2ncsn2)c1N, C10H13N5O2S**

Rotational constants (GHz): 1.168, 0.126, 0.116

31
C10H13N5O2S
C 0.660 -1.084 -0.444
H -1.897 -0.922 1.427
N -1.085 -0.758 0.850
C 0.573 0.242 0.011
H 2.145 -0.929 -1.769
H 4.035 4.389 -1.666
C -0.837 -3.078 -0.098
H 0.140 2.777 -0.119
H 1.177 2.454 1.306
H 2.186 2.795 -2.182
C -2.854 -3.591 1.380
C -1.819 -3.863 0.395
O 1.454 1.207 -0.316
H 2.265 -2.246 -0.816
H 0.997 4.052 -1.809
H -4.411 -1.646 3.420
N 1.612 -1.655 -1.312
H 2.850 5.648 -1.304
C -0.450 -1.708 0.118
C 1.143 2.497 0.220
O 2.102 3.384 -0.205
N -3.663 -4.584 1.721
H -0.191 -3.554 -0.827
N -3.051 -2.371 1.986
S -4.723 -4.028 2.838
N -0.482 0.443 0.792
C -4.054 -2.467 2.819
H -1.868 -4.876 0.023
C 2.009 3.695 -1.591
H 2.999 5.021 -2.952
C 3.037 4.755 -1.897

**CCOCOc1nnc[nH]1, C5H9N3O2**

Rotational constants (GHz): 5.298, 0.556, 0.526

19
C5H9N3O2
H -1.325 -1.778 -1.167
C -3.290 -0.883 -1.144
H 0.628 -0.617 -1.255
N 2.662 0.387 -0.019
H 0.545 1.143 -1.592
H 3.967 1.021 2.852
O -1.224 0.278 -1.233
N 3.780 0.533 0.803
H 1.369 1.133 2.770
C 0.124 0.323 -1.016
H -3.383 -0.842 -2.227
C 3.351 0.840 1.990
H -1.733 -0.953 0.346
O 0.341 0.593 0.391
C 1.624 0.615 0.733
N 1.983 0.906 2.010
H -3.797 -1.777 -0.784
C -1.839 -0.912 -0.739
H -3.783 -0.010 -0.721

**CCOCOc1nnccc1CCCl, C9H13ClN2O2**

Rotational constants (GHz): 0.759, 0.370, 0.274

27
C9H13ClN2O2
N 2.399 1.049 -2.482
C -0.291 0.980 -1.755
H -2.382 1.116 -2.111
H 2.033 -1.331 0.461
H 0.598 -2.801 4.097
C 1.460 1.537 -3.270
H 1.814 1.958 -4.201
C 0.094 1.526 -2.951
C -1.709 0.920 -1.277
C 0.271 -2.248 2.048
N 2.041 0.512 -1.305
H -1.305 1.775 0.671
Cl -1.827 3.592 -0.721
H 0.949 -2.998 1.629
H -0.895 -1.903 3.811
C -1.996 1.905 -0.155
H -0.782 -3.600 3.332
H -0.558 -2.109 1.350
C 1.517 -0.553 1.028
C -0.232 -2.664 3.407
O 0.431 -0.051 0.223
O 0.977 -1.020 2.200
H -0.635 1.943 -3.632
H -1.921 -0.080 -0.894
H 2.197 0.262 1.258
H -3.016 1.798 0.202
C 0.768 0.484 -0.964

**CCOC[P@](C)C(F)(F)c1nc(C(F)F)ns1, C8H11F4N2OPS**

Rotational constants (GHz): 0.537, 0.295, 0.254

28
C8H11F4N2OPS
C 1.108 -0.796 -0.948
F 3.179 0.270 -0.807
H 1.991 3.399 -1.156
C -0.133 -3.663 0.785
H -0.877 0.119 1.498
F 1.695 1.064 -2.192
H -3.116 -0.918 1.630
C -1.710 0.537 0.925
H 3.272 2.986 0.004
F -0.878 -3.100 1.768
C 1.845 0.511 -0.948
C 0.234 -2.625 -0.233
H -2.375 -1.318 0.081
H -2.113 1.390 1.482
N -0.137 -2.792 -1.482
O -1.250 0.985 -0.345
C 2.203 3.146 -0.119
P 1.304 1.649 0.444
H 1.913 3.977 0.523
S 0.401 -1.498 -2.336
H -3.622 -0.069 0.158
C -2.774 -0.504 0.684
N 0.935 -1.517 0.126
H -0.240 2.443 -1.295
H -0.698 -4.475 0.334
C -0.364 2.074 -0.277
H -0.776 2.886 0.337
F 0.982 -4.163 1.361